Vibrations, calculated (isolated molecules, harmonic)

**O=C(O)CC[C@H](Cl)[N+](=O)[O-], C4H6ClNO4**

Frequencies (harmonic, cm-1): 33, 38, 53, 108, 177, 231, 251, 303, 332, 465, 516, 524, 619, 656, 679, 716, 819, 843, 907, 931, 1003, 1058, 1115, 1175, 1216, 1248, 1303, 1318, 1342, 1380, 1403, 1441, 1471, 1478, 1625, 1814, 3066, 3079, 3107, 3136, 3184, 3770
Zero-point energy: 71.4 kcal/mol
Entropy at 298.15 K (vibrations below 60 cm^-1 counted as 60): 424.3 J/(mol K)
Rotational constants (GHz): 1.858, 0.718, 0.613

**O=C[C@H](Cl)CC(F)(F)F, C4H4ClF3O**

Frequencies (harmonic, cm-1): 26, 71, 99, 150, 213, 258, 349, 378, 428, 540, 554, 580, 692, 733, 854, 893, 956, 1037, 1106, 1156, 1192, 1245, 1282, 1315, 1329, 1407, 1437, 1472, 1786, 2986, 3079, 3088, 3145
Zero-point energy: 51.2 kcal/mol
Entropy at 298.15 K (vibrations below 60 cm^-1 counted as 60): 399.8 J/(mol K)
Rotational constants (GHz): 1.914, 0.932, 0.720

**O=C[C@H](Cl)CCCO, C5H9ClO2**

Frequencies (harmonic, cm-1): 90, 106, 128, 148, 212, 272, 308, 350, 352, 452, 491, 520, 802, 827, 856, 917, 952, 994, 1029, 1113, 1126, 1130, 1198, 1227, 1271, 1295, 1344, 1372, 1390, 1403, 1410, 1446, 1490, 1494, 1525, 1765, 2972, 3017, 3039, 3044, 3073, 3085, 3096, 3152, 3768
Zero-point energy: 87.3 kcal/mol
Entropy at 298.15 K (vibrations below 60 cm^-1 counted as 60): 391.0 J/(mol K)
Rotational constants (GHz): 2.469, 1.075, 0.917

**O=C[C@H](Cl)COc1ccccc1, C9H9ClO2**

Frequencies (harmonic, cm-1): 36, 44, 80, 91, 126, 212, 227, 242, 350, 404, 421, 445, 515, 583, 621, 644, 702, 732, 765, 832, 838, 888, 902, 979, 998, 1015, 1030, 1046, 1052, 1099, 1112, 1150, 1171, 1196, 1226, 1282, 1284, 1313, 1333, 1360, 1407, 1438, 1492, 1508, 1536, 1639, 1653, 1780, 2977, 3029, 3076, 3090, 3186, 3193, 3206, 3213, 3219
Zero-point energy: 101.5 kcal/mol
Entropy at 298.15 K (vibrations below 60 cm^-1 counted as 60): 445.8 J/(mol K)
Rotational constants (GHz): 1.821, 0.376, 0.327

**O=CC[C@H](F)Cl, C3H4ClFO**

Frequencies (harmonic, cm-1): 76, 136, 167, 286, 379, 455, 638, 729, 862, 921, 969, 1102, 1133, 1236, 1274, 1360, 1409, 1422, 1451, 1784, 2951, 3058, 3107, 3150
Zero-point energy: 43.0 kcal/mol
Entropy at 298.15 K (vibrations below 60 cm^-1 counted as 60): 340.9 J/(mol K)
Rotational constants (GHz): 6.544, 1.583, 1.408